Relaxed molecules: calculated positions (Å); atoms in the order of the SMILES, hydrogens last

**CC(=O)N[C@@H]1C(=O)NC(=O)[C@H]1C(F)(F)F**

Double bonds: C2=O3, C6=O7, C9=O10

Angles: C1–C2–O3 124°, C1–C2–N4 116°, O3–C2–N4 120°, C2–N4–C5 119°, N4–C5–C6 112°, N4–C5–C11 115°, C6–C5–C11 104°, C5–C6–O7 126°, C5–C6–N8 107°, O7–C6–N8 126°, C6–N8–C9 115°, N8–C9–O10 126°, N8–C9–C11 107°, O10–C9–C11 127°, C5–C11–C9 105°, C5–C11–C12 113°, C9–C11–C12 112°, C11–C12–F13 110°, C11–C12–F14 113°, C11–C12–F15 111°, F13–C12–F14 108°, F13–C12–F15 107°, F14–C12–F15 108°

| atom | x (Å) | y (Å) | z (Å) |
| --- | --- | --- | --- |
| C1 | 3.273 | 0.539 | 0.395 |
| C2 | 1.898 | 0.101 | -0.025 |
| O3 | 1.617 | -0.237 | -1.162 |
| N4 | 0.931 | 0.146 | 0.936 |
| C5 | -0.380 | -0.345 | 0.625 |
| C6 | -0.350 | -1.771 | 0.062 |
| O7 | 0.293 | -2.690 | 0.488 |
| N8 | -1.247 | -1.813 | -0.984 |
| C9 | -1.762 | -0.588 | -1.361 |
| O10 | -2.533 | -0.401 | -2.260 |
| C11 | -1.151 | 0.460 | -0.431 |
| C12 | -2.196 | 1.363 | 0.177 |
| F13 | -1.633 | 2.173 | 1.087 |
| F14 | -2.798 | 2.125 | -0.724 |
| F15 | -3.138 | 0.656 | 0.817 |
| H16 | 4.005 | -0.017 | -0.182 |
| H17 | 3.449 | 0.389 | 1.458 |
| H18 | 3.389 | 1.598 | 0.168 |
| H19 | 1.185 | 0.288 | 1.895 |
| H20 | -0.951 | -0.392 | 1.552 |
| H21 | -1.429 | -2.652 | -1.510 |
| H22 | -0.472 | 1.071 | -1.022 |

**C=C[C@@H](O)S/C=C\C1CC1**

Double bonds: C1=C2, C6=C7

Angles: C1–C2–C3 124°, C2–C3–O4 110°, C2–C3–S5 112°, O4–C3–S5 113°, C3–S5–C6 100°, S5–C6–C7 124°, C6–C7–C8 126°, C7–C8–C9 119°, C7–C8–C10 119°, C9–C8–C10 59°, C8–C9–C10 60°, C8–C10–C9 60°

| atom | x (Å) | y (Å) | z (Å) |
| --- | --- | --- | --- |
| C1 | 2.726 | 2.647 | -0.522 |
| C2 | 1.512 | 2.595 | -1.066 |
| C3 | 1.051 | 1.504 | -1.976 |
| O4 | 2.116 | 0.630 | -2.245 |
| S5 | -0.413 | 0.640 | -1.306 |
| C6 | 0.255 | 0.051 | 0.207 |
| C7 | -0.365 | -0.834 | 0.993 |
| C8 | -1.662 | -1.469 | 0.719 |
| C9 | -1.911 | -2.864 | 1.240 |
| C10 | -2.616 | -1.704 | 1.868 |
| H11 | 3.462 | 1.885 | -0.732 |
| H12 | 3.000 | 3.458 | 0.136 |
| H13 | 0.773 | 3.357 | -0.858 |
| H14 | 0.653 | 1.944 | -2.896 |
| H15 | 1.749 | -0.150 | -2.666 |
| H16 | 1.213 | 0.472 | 0.480 |
| H17 | 0.127 | -1.112 | 1.920 |
| H18 | -2.115 | -1.227 | -0.232 |
| H19 | -1.108 | -3.327 | 1.795 |
| H20 | -2.483 | -3.535 | 0.619 |
| H21 | -3.670 | -1.580 | 1.673 |
| H22 | -2.290 | -1.382 | 2.846 |

**CSCC(=O)C[N+](=O)[O-]**

Double bonds: C4=O5, N7=O8

Angles: C1–S2–C3 100°, S2–C3–C4 109°, C3–C4–O5 123°, C3–C4–C6 115°, O5–C4–C6 122°, C4–C6–N7 109°, C6–N7–O8 116°, C6–N7–O9 117°, O8–N7–O9 126°

| atom | x (Å) | y (Å) | z (Å) |
| --- | --- | --- | --- |
| C1 | 0.861 | 1.385 | 1.848 |
| S2 | 1.672 | 1.263 | 0.244 |
| C3 | 1.449 | -0.504 | -0.073 |
| C4 | -0.023 | -0.818 | -0.134 |
| O5 | -0.618 | -1.319 | 0.786 |
| C6 | -0.725 | -0.405 | -1.420 |
| N7 | -2.191 | -0.523 | -1.242 |
| O8 | -2.745 | 0.398 | -0.664 |
| O9 | -2.726 | -1.535 | -1.660 |
| H10 | -0.203 | 1.176 | 1.776 |
| H11 | 1.005 | 2.409 | 2.182 |
| H12 | 1.325 | 0.706 | 2.560 |
| H13 | 1.939 | -0.699 | -1.027 |
| H14 | 1.909 | -1.099 | 0.712 |
| H15 | -0.433 | -1.067 | -2.233 |
| H16 | -0.496 | 0.630 | -1.655 |

**CCCC(=O)O/N=C\c1ccc(C)cc1**

Double bonds: C4=O5, N7=C8
Aromatic bonds: C9:C10, C9:C15, C10:C11, C11:C12, C12:C14, C14:C15

Angles: C1–C2–C3 111°, C2–C3–C4 112°, C3–C4–O5 126°, C3–C4–O6 118°, O5–C4–O6 116°, C4–O6–N7 114°, O6–N7–C8 112°, N7–C8–C9 134°, C8–C9–C10 115°, C8–C9–C15 126°, C10–C9–C15 118°, C9–C10–C11 121°, C10–C11–C12 121°, C11–C12–C13 121°, C11–C12–C14 118°, C13–C12–C14 121°, C12–C14–C15 122°, C9–C15–C14 120°

| atom | x (Å) | y (Å) | z (Å) |
| --- | --- | --- | --- |
| C1 | -2.591 | 3.014 | 4.274 |
| C2 | -2.630 | 1.670 | 3.560 |
| C3 | -1.543 | 1.579 | 2.503 |
| C4 | -1.580 | 0.264 | 1.777 |
| O5 | -2.352 | -0.626 | 1.988 |
| O6 | -0.657 | 0.048 | 0.781 |
| N7 | 0.227 | 1.124 | 0.585 |
| C8 | 1.050 | 0.897 | -0.372 |
| C9 | 1.254 | -0.224 | -1.291 |
| C10 | 2.271 | -0.048 | -2.240 |
| C11 | 2.558 | -1.027 | -3.175 |
| C12 | 1.840 | -2.223 | -3.196 |
| C13 | 2.160 | -3.292 | -4.200 |
| C14 | 0.831 | -2.400 | -2.251 |
| C15 | 0.532 | -1.424 | -1.308 |
| H16 | -3.375 | 3.083 | 5.026 |
| H17 | -1.634 | 3.164 | 4.774 |
| H18 | -2.730 | 3.835 | 3.570 |
| H19 | -2.509 | 0.858 | 4.275 |
| H20 | -3.602 | 1.518 | 3.091 |
| H21 | -1.633 | 2.379 | 1.767 |
| H22 | -0.550 | 1.704 | 2.937 |
| H23 | 1.724 | 1.737 | -0.507 |
| H24 | 2.838 | 0.873 | -2.240 |
| H25 | 3.346 | -0.863 | -3.900 |
| H26 | 1.380 | -4.049 | -4.230 |
| H27 | 2.267 | -2.869 | -5.198 |
| H28 | 3.099 | -3.787 | -3.951 |
| H29 | 0.261 | -3.319 | -2.251 |
| H30 | -0.257 | -1.595 | -0.597 |

**C[C@@H]1C[C@@H]1/C=C\Cc1ccccc1**

Double bond: C5=C6
Aromatic bonds: C8:C9, C8:C13, C9:C10, C10:C11, C11:C12, C12:C13

Angles: C1–C2–C3 121°, C1–C2–C4 122°, C3–C2–C4 60°, C2–C3–C4 61°, C2–C4–C3 59°, C2–C4–C5 121°, C3–C4–C5 120°, C4–C5–C6 127°, C5–C6–C7 127°, C6–C7–C8 112°, C7–C8–C9 120°, C7–C8–C13 121°, C9–C8–C13 119°, C8–C9–C10 121°, C9–C10–C11 120°, C10–C11–C12 120°, C11–C12–C13 120°, C8–C13–C12 121°

| atom | x (Å) | y (Å) | z (Å) |
| --- | --- | --- | --- |
| C1 | -2.221 | -2.356 | 1.438 |
| C2 | -1.239 | -1.632 | 2.319 |
| C3 | -1.703 | -0.573 | 3.270 |
| C4 | -0.870 | -0.180 | 2.070 |
| C5 | -1.493 | 0.574 | 0.968 |
| C6 | -0.870 | 1.385 | 0.105 |
| C7 | 0.599 | 1.686 | 0.060 |
| C8 | 1.256 | 1.116 | -1.177 |
| C9 | 1.197 | -0.255 | -1.434 |
| C10 | 1.811 | -0.793 | -2.558 |
| C11 | 2.487 | 0.034 | -3.450 |
| C12 | 2.545 | 1.401 | -3.208 |
| C13 | 1.933 | 1.936 | -2.077 |
| H14 | -2.614 | -3.235 | 1.950 |
| H15 | -1.754 | -2.685 | 0.511 |
| H16 | -3.066 | -1.722 | 1.178 |
| H17 | -0.412 | -2.239 | 2.666 |
| H18 | -2.752 | -0.310 | 3.234 |
| H19 | -1.249 | -0.505 | 4.247 |
| H20 | 0.160 | 0.063 | 2.285 |
| H21 | -2.564 | 0.455 | 0.853 |
| H22 | -1.466 | 1.862 | -0.664 |
| H23 | 1.099 | 1.292 | 0.944 |
| H24 | 0.751 | 2.768 | 0.068 |
| H25 | 0.660 | -0.899 | -0.748 |
| H26 | 1.760 | -1.857 | -2.741 |
| H27 | 2.964 | -0.382 | -4.326 |
| H28 | 3.065 | 2.052 | -3.896 |
| H29 | 1.982 | 3.000 | -1.890 |

**OCc1cc(C2CCC2)on1**

Aromatic bonds: C3:C4, C3:N11, C4:C5, C5:O10, O10:N11

Angles: O1–C2–C3 112°, C2–C3–C4 129°, C2–C3–N11 120°, C4–C3–N11 112°, C3–C4–C5 104°, C4–C5–C6 134°, C4–C5–O10 110°, C6–C5–O10 117°, C5–C6–C7 119°, C5–C6–C9 119°, C7–C6–C9 88°, C6–C7–C8 88°, C7–C8–C9 88°, C6–C9–C8 88°, C5–O10–N11 109°, C3–N11–O10 106°

| atom | x (Å) | y (Å) | z (Å) |
| --- | --- | --- | --- |
| O1 | -1.962 | -2.204 | 3.230 |
| C2 | -0.681 | -2.519 | 2.704 |
| C3 | -0.340 | -1.665 | 1.527 |
| C4 | -0.245 | -0.249 | 1.452 |
| C5 | 0.062 | -0.009 | 0.152 |
| C6 | 0.311 | 1.219 | -0.630 |
| C7 | -0.463 | 1.435 | -1.956 |
| C8 | 0.817 | 2.069 | -2.542 |
| C9 | 1.623 | 1.338 | -1.448 |
| O10 | 0.147 | -1.179 | -0.515 |
| N11 | -0.115 | -2.226 | 0.365 |
| H12 | -2.609 | -2.373 | 2.541 |
| H13 | 0.020 | -2.337 | 3.514 |
| H14 | -0.608 | -3.567 | 2.411 |
| H15 | -0.394 | 0.467 | 2.238 |
| H16 | 0.192 | 2.079 | 0.027 |
| H17 | -1.369 | 2.035 | -1.914 |
| H18 | -0.679 | 0.478 | -2.426 |
| H19 | 0.830 | 3.147 | -2.388 |
| H20 | 1.060 | 1.854 | -3.579 |
| H21 | 1.946 | 0.354 | -1.785 |
| H22 | 2.456 | 1.856 | -0.980 |

**N/N=C/C=C/c1cccs1**

Double bonds: N2=C3, C4=C5
Aromatic bonds: C6:C7, C6:S10, C7:C8, C8:C9, C9:S10

Angles: N1–N2–C3 116°, N2–C3–C4 120°, C3–C4–C5 123°, C4–C5–C6 126°, C5–C6–C7 126°, C5–C6–S10 123°, C7–C6–S10 110°, C6–C7–C8 113°, C7–C8–C9 112°, C8–C9–S10 112°, C6–S10–C9 92°

| atom | x (Å) | y (Å) | z (Å) |
| --- | --- | --- | --- |
| N1 | 4.470 | -1.111 | -0.341 |
| N2 | 3.351 | -0.353 | -0.602 |
| C3 | 2.265 | -0.716 | -0.021 |
| C4 | 1.031 | -0.020 | -0.288 |
| C5 | -0.133 | -0.356 | 0.298 |
| C6 | -1.409 | 0.291 | 0.085 |
| C7 | -2.612 | -0.070 | 0.645 |
| C8 | -3.690 | 0.755 | 0.235 |
| C9 | -3.293 | 1.733 | -0.630 |
| S10 | -1.611 | 1.657 | -0.951 |
| H11 | 5.293 | -0.547 | -0.478 |
| H12 | 4.470 | -1.541 | 0.577 |
| H13 | 2.248 | -1.557 | 0.678 |
| H14 | 1.088 | 0.800 | -0.995 |
| H15 | -0.153 | -1.187 | 0.995 |
| H16 | -2.707 | -0.903 | 1.326 |
| H17 | -4.710 | 0.629 | 0.564 |
| H18 | -3.895 | 2.496 | -1.095 |

**NC[C@@H](C=O)COC(F)(F)F**

Double bond: C4=O5

Angles: N1–C2–C3 110°, C2–C3–C4 110°, C2–C3–C6 114°, C4–C3–C6 109°, C3–C4–O5 124°, C3–C6–O7 107°, C6–O7–C8 115°, O7–C8–F9 109°, O7–C8–F10 112°, O7–C8–F11 113°, F9–C8–F10 108°, F9–C8–F11 109°, F10–C8–F11 107°

| atom | x (Å) | y (Å) | z (Å) |
| --- | --- | --- | --- |
| N1 | -0.127 | -2.037 | -0.460 |
| C2 | -1.157 | -1.005 | -0.548 |
| C3 | -0.965 | 0.012 | 0.573 |
| C4 | -1.113 | -0.673 | 1.912 |
| O5 | -0.389 | -0.479 | 2.855 |
| C6 | 0.368 | 0.723 | 0.521 |
| O7 | 0.455 | 1.356 | -0.772 |
| C8 | 1.667 | 1.815 | -1.092 |
| F9 | 1.587 | 2.437 | -2.255 |
| F10 | 2.569 | 0.829 | -1.210 |
| F11 | 2.154 | 2.669 | -0.187 |
| H12 | 0.749 | -1.702 | -0.840 |
| H13 | -0.386 | -2.843 | -1.010 |
| H14 | -1.184 | -0.482 | -1.506 |
| H15 | -2.127 | -1.485 | -0.411 |
| H16 | -1.769 | 0.752 | 0.501 |
| H17 | -1.962 | -1.378 | 1.983 |
| H18 | 1.187 | 0.014 | 0.643 |
| H19 | 0.442 | 1.477 | 1.300 |